## Calculated conformers (gas phase, atoms numbered as in the SMILES, hydrogens last, ±0.1 kcal/mol)

### COC(=O)C/C(=N\Cc1ccc(Cl)cc1)OC

| conformer | shape | ΔE (kcal/mol) |
| --- | --- | --- |
| 1 | C1-O2-C3-O4 0°; O2-C3-C5-C6 45°; C3-C5-C6-N7 68°; C6-N7-C8-C9 80°; N7-C8-C9-C10 51° | 0.00 |
| 2 | C1-O2-C3-O4 1°; O2-C3-C5-C6 179°; C3-C5-C6-N7 84°; C6-N7-C8-C9 84°; N7-C8-C9-C10 -145° | 0.02 |
| 3 | C1-O2-C3-O4 0°; O2-C3-C5-C6 -160°; C3-C5-C6-N7 -88°; C6-N7-C8-C9 174°; N7-C8-C9-C10 142° | 0.49 |

### COC(=O)C/C(=N/Cc1ccco1)OC

| conformer | shape | ΔE (kcal/mol) |
| --- | --- | --- |
| 1 | C1-O2-C3-O4 1°; O2-C3-C5-C6 171°; C3-C5-C6-N7 -103°; C6-N7-C8-C9 180°; N7-C8-C9-C10 0° | 0.00 |
| 2 | C1-O2-C3-O4 1°; O2-C3-C5-C6 169°; C3-C5-C6-N7 -99°; C6-N7-C8-C9 -83°; N7-C8-C9-C10 15° | 0.02 |
| 3 | C1-O2-C3-O4 -7°; O2-C3-C5-C6 -85°; C3-C5-C6-N7 -2°; C6-N7-C8-C9 171°; N7-C8-C9-C10 -5° | 0.65 |
| 4 | C1-O2-C3-O4 0°; O2-C3-C5-C6 169°; C3-C5-C6-N7 -102°; C6-N7-C8-C9 88°; N7-C8-C9-C10 1° | 0.88 |
| 5 | C1-O2-C3-O4 0°; O2-C3-C5-C6 148°; C3-C5-C6-N7 -99°; C6-N7-C8-C9 -83°; N7-C8-C9-C10 98° | 1.07 |

### COC(=O)C/N=C(/C)OC

| conformer | shape | ΔE (kcal/mol) |
| --- | --- | --- |
| 1 | C1-O2-C3-O4 0°; O2-C3-C5-N6 -174°; C3-C5-N6-C7 -69°; N6-C7-O9-C10 156° | 0.00 |
| 2 | C1-O2-C3-O4 -1°; O2-C3-C5-N6 -21°; C3-C5-N6-C7 -66°; N6-C7-O9-C10 178° | 1.34 |
| 3 | C1-O2-C3-O4 -3°; O2-C3-C5-N6 -67°; C3-C5-N6-C7 174°; N6-C7-O9-C10 -179° | 1.95 |
| 4 | C1-O2-C3-O4 0°; O2-C3-C5-N6 179°; C3-C5-N6-C7 -180°; N6-C7-O9-C10 179° | 2.02 |